**Calculated conformers (gas phase, atoms numbered as in the SMILES, hydrogens last, ±0.1 kcal/mol)**

CS[C@@H]1CC[C@@H](C#N)C[C@@H]1O

conformer: shape, ΔE (kcal/mol)
- 1: C1-S2-C3-C4 -167°; C9-C10-O11-H24 -168°; S2 on C3 equatorial; C7 on C6 equatorial; O11 on C10 axial, 0.00
- 2: C1-S2-C3-C4 -92°; C9-C10-O11-H24 -80°; S2 on C3 axial; C7 on C6 axial; O11 on C10 equatorial, 1.75
- 3: C1-S2-C3-C4 -49°; C9-C10-O11-H24 -169°; S2 on C3 equatorial; C7 on C6 equatorial; O11 on C10 axial, 1.86
- 4: C1-S2-C3-C4 31°; C9-C10-O11-H24 171°; S2 on C3 equatorial; C7 on C6 equatorial; O11 on C10 axial, 2.58
- 5: C1-S2-C3-C4 -154°; C9-C10-O11-H24 62°; S2 on C3 axial; C7 on C6 axial; O11 on C10 equatorial, 3.15

CS[C@@H]1CC[C@@H](C#N)C[C@H]1O

- 1: C1-S2-C3-C4 59°; C9-C10-O11-H24 166°; S2 on C3 equatorial; C7 on C6 equatorial; O11 on C10 equatorial, 0.00
- 2: C1-S2-C3-C4 -85°; C9-C10-O11-H24 169°; S2 on C3 equatorial; C7 on C6 equatorial; O11 on C10 equatorial, 0.40
- 3: C1-S2-C3-C4 -156°; C9-C10-O11-H24 -61°; S2 on C3 equatorial; C7 on C6 equatorial; O11 on C10 equatorial, 2.35
- 4: C1-S2-C3-C4 -161°; C9-C10-O11-H24 54°; S2 on C3 equatorial; C7 on C6 equatorial; O11 on C10 equatorial, 3.16
- 5: C1-S2-C3-C4 77°; C9-C10-O11-H24 -54°; S2 on C3 equatorial; C7 on C6 equatorial; O11 on C10 equatorial, 4.33

CS[C@@H]1CC[C@H](C#N)C[C@@H]1O

- 1: C1-S2-C3-C4 -169°; C9-C10-O11-H24 -165°; S2 on C3 equatorial; C7 on C6 axial; O11 on C10 axial, 0.00
- 2: C1-S2-C3-C4 -49°; C9-C10-O11-H24 -166°; S2 on C3 equatorial; C7 on C6 axial; O11 on C10 axial, 1.88
- 3: C1-S2-C3-C4 32°; C9-C10-O11-H24 173°; S2 on C3 equatorial; C7 on C6 axial; O11 on C10 axial, 1.96
- 4: C1-S2-C3-C4 50°; C9-C10-O11-H24 48°; S2 on C3 equatorial; C7 on C6 axial; O11 on C10 axial, 2.34
- 5: C1-S2-C3-C4 -79°; C9-C10-O11-H24 53°; S2 on C3 equatorial; C7 on C6 axial; O11 on C10 axial, 3.08

CS[C@@H]1CC[C@H](C#N)C[C@H]1O

- 1: C1-S2-C3-C4 59°; C9-C10-O11-H24 167°; S2 on C3 equatorial; C7 on C6 axial; O11 on C10 equatorial, 0.00
- 2: C1-S2-C3-C4 -86°; C9-C10-O11-H24 170°; S2 on C3 equatorial; C7 on C6 axial; O11 on C10 equatorial, 1.09
- 3: C1-S2-C3-C4 -72°; C9-C10-O11-H24 -170°; S2 on C3 axial; C7 on C6 equatorial; O11 on C10 axial, 2.80
- 4: C1-S2-C3-C4 76°; C9-C10-O11-H24 -63°; S2 on C3 equatorial; C7 on C6 axial; O11 on C10 equatorial, 4.49
- 5: C1-S2-C3-C4 39°; C9-C10-O11-H24 -170°; S2 on C3 axial; C7 on C6 equatorial; O11 on C10 axial, 6.27

CS[C@@H]1CC[C@H](C(=O)O)[C@@H](NC(C)=O)C1

- 1: C1-S2-C3-C4 172°; C5-C6-C7-O8 152°; C6-C7-O9-H25 -177°; C6-C10-N11-C12 -164°; C10-N11-C12-C13 175°; S2 on C3 axial; C7 on C6 equatorial; N11 on C10 equatorial; hydrogen bond N11-H···O8 2.28 Å, 0.00
- 2: C1-S2-C3-C4 -171°; C5-C6-C7-O8 -126°; C6-C7-O9-H25 178°; C6-C10-N11-C12 -75°; C10-N11-C12-C13 -175°; S2 on C3 equatorial; C7 on C6 axial; N11 on C10 axial, 2.18
- 3: C1-S2-C3-C4 -168°; C5-C6-C7-O8 97°; C6-C7-O9-H25 177°; C6-C10-N11-C12 63°; C10-N11-C12-C13 -178°; S2 on C3 axial; C7 on C6 equatorial; N11 on C10 equatorial, 2.24
- 4: C1-S2-C3-C4 -66°; C5-C6-C7-O8 -37°; C6-C7-O9-H25 178°; C6-C10-N11-C12 -160°; C10-N11-C12-C13 175°; S2 on C3 axial; C7 on C6 equatorial; N11 on C10 equatorial, 2.61
- 5: C1-S2-C3-C4 -172°; C5-C6-C7-O8 -131°; C6-C7-O9-H25 178°; C6-C10-N11-C12 -160°; C10-N11-C12-C13 -176°; S2 on C3 equatorial; C7 on C6 axial; N11 on C10 axial, 3.22

CS[C@@H]1CC[C@H](C(=O)O)[C@H](NC(C)=O)C1

- 1: C1-S2-C3-C4 -68°; C5-C6-C7-O8 -133°; C6-C7-O9-H25 178°; C6-C10-N11-C12 135°; C10-N11-C12-C13 173°; S2 on C3 equatorial; C7 on C6 axial; N11 on C10 equatorial; hydrogen bond N11-H···O8 2.18 Å, 0.00
- 2: C1-S2-C3-C4 63°; C5-C6-C7-O8 -122°; C6-C7-O9-H25 179°; C6-C10-N11-C12 81°; C10-N11-C12-C13 -174°; S2 on C3 equatorial; C7 on C6 axial; N11 on C10 equatorial, 0.25
- 3: C1-S2-C3-C4 -167°; C5-C6-C7-O8 11°; C6-C7-O9-H25 -178°; C6-C10-N11-C12 150°; C10-N11-C12-C13 176°; S2 on C3 equatorial; C7 on C6 axial; N11 on C10 equatorial, 1.55
- 4: C1-S2-C3-C4 -68°; C5-C6-C7-O8 13°; C6-C7-O9-H25 -178°; C6-C10-N11-C12 149°; C10-N11-C12-C13 174°; S2 on C3 equatorial; C7 on C6 axial; N11 on C10 equatorial, 1.99
- 5: C1-S2-C3-C4 -172°; C5-C6-C7-O8 29°; C6-C7-O9-H25 -179°; C6-C10-N11-C12 84°; C10-N11-C12-C13 -172°; S2 on C3 equatorial; C7 on C6 axial; N11 on C10 equatorial, 2.12